Distorted molecules: calculated positions (bohr) and forces (hartree/bohr, ±0.00018); atoms in the order of the SMILES, hydrogens last

## N#Cc1ccc(Cl)cc1

Energy above the relaxed shape: 0.1076 hartree

atom x y z Fx Fy Fz
N1 -5.738 0.408 3.959 0.0001 -0.0013 -0.0012
C2 -3.943 0.281 2.716 0.0099 0.0095 0.0015
C3 -1.716 0.123 1.179 -0.0860 -0.1072 -0.0323
C4 -1.459 -1.839 -0.566 -0.0177 -0.0242 -0.0083
C5 0.696 -1.994 -2.050 -0.0012 -0.0028 -0.0014
C6 2.577 -0.183 -1.774 0.0223 -0.0080 -0.0204
Cl7 5.262 -0.376 -3.615 0.0016 -0.0021 -0.0027
C8 2.344 1.780 -0.044 0.1124 -0.0296 -0.0946
C9 0.251 1.477 1.028 -0.0409 0.2191 0.2024
H10 -2.938 -3.230 -0.752 0.0000 -0.0034 -0.0028
H11 0.924 -3.499 -3.407 0.0000 0.0005 0.0004
H12 3.834 3.161 0.134 -0.0077 0.0023 0.0067
H13 -0.027 3.443 2.789 0.0073 -0.0528 -0.0473

Bond to hydrogen, length, relaxed length, force on H away from its neighbour:
C4–H10 2.039 2.039 0.0026
C5–H11 2.039 2.039 -0.0006
C8–H12 2.039 2.039 -0.0035
C9–H13 2.654 2.042 -0.0713

## S[C@@H]1C[C@H]1c1ccco1

Energy above the relaxed shape: 0.2289 hartree

atom x y z Fx Fy Fz
S1 0.234 -0.679 -6.721 0.0500 -0.0245 -0.0019
C2 -0.485 -0.739 -3.575 -0.0969 -0.0379 0.0448
C3 -2.210 1.582 -2.494 -0.1043 0.0148 -0.0729
C4 0.167 1.187 -1.724 0.1410 0.0017 0.1154
C5 0.550 0.455 1.333 -0.3104 -0.0597 -0.3385
C6 2.278 1.084 2.455 0.1562 0.0261 0.2704
C7 1.491 -0.033 5.015 0.0664 -0.0130 0.0550
C8 -0.510 -1.446 4.434 -0.0598 -0.0509 0.1807
O9 -1.636 -0.967 2.403 0.0433 0.0423 -0.1081
H10 2.425 -2.145 -6.006 -0.0253 0.0207 -0.0274
H11 -1.719 -2.517 -2.901 0.0441 0.0370 -0.0105
H12 -3.910 1.169 -1.395 0.0123 -0.0048 -0.0007
H13 -2.630 2.891 -4.040 0.0046 0.0022 0.0093
H14 1.805 2.569 -2.127 -0.0301 -0.0242 -0.0001
H15 4.045 1.541 2.340 0.0915 0.0417 -0.0241
H16 2.667 -0.116 6.974 -0.0315 0.0024 -0.0567
H17 -1.958 -2.544 5.890 0.0490 0.0259 -0.0346

Bond to hydrogen, length, relaxed length, force on H away from its neighbour:
S1–H10 2.731 2.529 -0.0386
C2–H11 2.267 2.040 -0.0562
C3–H12 2.066 2.038 -0.0095
C3–H13 2.069 2.039 -0.0065
C4–H14 2.181 2.042 -0.0379
C6–H15 1.829 2.032 0.1003
C7–H16 2.286 2.032 -0.0649
C8–H17 2.329 2.029 -0.0643

## O=C(Nc1ccc(F)cc1)NC1CCC1

Energy above the relaxed shape: 0.1822 hartree

atom x y z Fx Fy Fz
O1 -4.260 3.098 -1.868 -0.0777 0.0808 -0.0501
C2 -2.525 1.790 -1.831 0.0888 -0.1322 0.0730
N3 -1.326 0.281 -3.735 -0.1088 0.1228 -0.0304
C4 0.493 -1.441 -3.824 -0.0552 -0.0740 0.0848
C5 2.517 -1.158 -5.162 0.0810 -0.0132 -0.0568
C6 4.299 -3.108 -5.292 0.0284 -0.0153 0.0099
C7 4.113 -5.353 -3.769 0.0068 0.0855 -0.0536
F8 6.056 -6.899 -4.119 -0.0043 -0.0203 0.0169
C9 2.053 -5.514 -2.209 0.0133 0.1064 -0.0819
C10 0.146 -3.704 -2.330 0.0534 0.0169 -0.0287
N11 -1.710 0.909 0.460 0.0254 -0.0103 0.0429
C12 -2.462 2.135 2.806 0.0146 0.0490 -0.0211
C13 -1.876 1.126 5.342 0.0676 -0.0589 0.0106
C14 -1.282 3.638 6.582 -0.1575 -0.0442 -0.1779
C15 -0.667 4.713 3.731 -0.0843 -0.0467 -0.0157
H16 -2.056 1.407 -5.168 0.0271 -0.0312 -0.0166
H17 2.628 0.505 -6.293 0.0105 0.0090 -0.0066
H18 6.111 -2.852 -6.336 -0.0206 -0.0030 0.0053
H19 1.867 -7.017 -1.326 -0.0249 -0.1375 0.0926
H20 -1.397 -4.033 -1.195 -0.0368 0.0007 0.0191
H21 -0.106 -0.179 0.504 -0.0115 0.0117 0.0019
H22 -4.492 2.587 2.651 0.0116 0.0057 -0.0011
H23 -0.037 -0.084 5.288 -0.0220 0.0224 -0.0043
H24 -3.101 -0.251 6.134 -0.0221 -0.0037 0.0139
H25 0.208 4.028 7.235 0.2019 0.0391 0.1320
H26 -2.951 4.460 7.059 -0.0375 0.0310 0.0303
H27 -1.641 6.357 2.942 0.0146 0.0044 0.0095
H28 1.131 4.234 2.971 0.0180 0.0049 0.0022

Bond to hydrogen, length, relaxed length, force on H away from its neighbour:
N3–H16 1.963 1.899 -0.0159
C5–H17 2.014 2.044 0.0117
C6–H18 2.107 2.039 -0.0207
C9–H19 1.753 2.042 0.1672
C10–H20 1.944 2.040 0.0403
N11–H21 1.939 1.902 -0.0160
C12–H22 2.085 2.053 -0.0100
C13–H23 2.202 2.063 -0.0306
C13–H24 2.006 2.054 0.0215
C14–H25 1.673 2.052 0.2405
C14–H26 1.921 2.056 0.0534
C15–H27 2.067 2.054 -0.0070
C15–H28 2.010 2.062 0.0141